Electron affinities of radicals (calculated, gas phase, 298.15 K, from a machine-learned potential, ±0.6 kcal/mol):

| radical | anion | electron affinity (kcal/mol) |
| --- | --- | --- |
| [CH2]C(=O)c1oc(S(C)(=O)=O)cc1CO | [CH2-]C(=O)c1oc(S(C)(=O)=O)cc1CO | 69.2 |
| [CH2]S(=O)(=O)c1cc(CO)c(C(C)=O)o1 | [CH2-]S(=O)(=O)c1cc(CO)c(C(C)=O)o1 | 67.9 |
| CC(=O)c1oc(S(C)(=O)=O)cc1C[O] | CC(=O)c1oc(S(C)(=O)=O)cc1C[O-] | 64.0 |
| [CH2]C(=O)c1ccnc(C(=O)OC)n1 | [CH2-]C(=O)c1ccnc(C(=O)OC)n1 | 57.3 |
| [CH2]C(=O)Nc1cccc(Br)n1 | [CH2-]C(=O)Nc1cccc(Br)n1 | 52.3 |
| CC(=O)[N]c1cccc(Br)n1 | CC(=O)[N-]c1cccc(Br)n1 | 72.2 |
| CC(=C=O)CC[O] | CC(=C=O)CC[O-] | 49.4 |